Geometry and vibrations of C=CC(C=C)O/C=C/Cc1ccccc1, C14H16O (computed, gas phase, Å, at the energy minimum)

31
C14H16O
C -2.2893 0.8358 -1.2640
C 0.0902 -1.5675 1.4741
H 5.3881 -0.5812 1.1998
H -2.2525 -0.2195 -1.5581
H 4.5576 -2.9125 1.1984
O -2.4189 0.9284 0.1468
H -4.4820 2.1135 -0.1466
C 3.4184 0.2729 1.3057
C -3.4989 1.4678 -1.8896
C -1.0441 1.5311 -1.7416
H -0.4906 -0.9054 -0.5530
H 3.7732 1.2942 1.3003
C 4.3270 -0.7799 1.2491
H -5.3183 2.4989 -1.7558
H -0.3299 0.0023 -3.0001
C 3.8600 -2.0884 1.2513
C -0.1895 1.0043 -2.6140
H -3.5100 1.4243 -2.9720
C 2.0543 0.0164 1.3651
H 2.1337 -3.3621 1.3191
H -0.2546 -1.3484 2.4878
H -0.9018 2.5334 -1.3541
H 0.6693 1.5552 -2.9680
C 1.5750 -1.2942 1.3788
H -0.0770 -2.6344 1.3117
H 1.3501 0.8377 1.3912
C -4.4866 2.0603 -1.2246
C -0.7127 -0.7645 0.4949
C 2.4926 -2.3406 1.3173
H -1.8136 0.2942 1.9508
C -1.6189 0.1279 0.8992

Vibrational wavenumbers, cm⁻¹: 12, 25, 31, 73, 90, 109, 136, 182, 212, 248, 273, 316, 323, 348, 403, 411, 436, 485, 567, 598, 627, 637, 667, 705, 711, 757, 794, 838, 860, 898, 910, 933, 945, 950, 961, 984, 988, 1004, 1013, 1015, 1019, 1031, 1050, 1098, 1112, 1135, 1167, 1171, 1188, 1198, 1224, 1242, 1292, 1303, 1312, 1324, 1328, 1346, 1366, 1369, 1380, 1448, 1458, 1479, 1489, 1532, 1632, 1653, 1688, 1694, 1710, 3007, 3026, 3068, 3140, 3159, 3166, 3168, 3172, 3174, 3184, 3185, 3194, 3202, 3206, 3237, 3258
Zero-point energy: 685 kJ/mol
Entropy at 298.15 K (vibrations below 60 cm^-1 counted as 60): 511.2 J/(mol K)
Rotational constants (GHz): 1.426, 0.257, 0.237